Calculated bonds broken and formed (isolated molecules, 298.15 K, bond dissociation enthalpies in kJ/mol, from a machine-learned potential, ±2 kJ/mol)

C1=C(C2CC2)CCC1 + hydrogen chloride (Cl) → ClC1CCC=C1C1CC1 + hydrogen ([H][H])
Broken: C-H in C1=C(C2CC2)CCC1 354.2, Cl-H in hydrogen chloride (Cl) 431.1
Formed: C-Cl in ClC1CCC=C1C1CC1 299.6, H-H in hydrogen ([H][H]) 435.4
ΔH = 785.3 - 735.0 = 50.3 kJ/mol